Distorted molecules, calculated positions (bohr) and forces (hartree/bohr, ±0.00018). Atoms in the order of the SMILES, hydrogens last

**C=C/C=C(/C=C)C(=O)CO**

Energy above the relaxed shape: 0.0197 hartree

{"atoms": ["C", "C", "C", "C", "C", "C", "C", "O", "C", "O", "H", "H", "H", "H", "H", "H", "H", "H", "H", "H"],
 "positions": [[-2.224, -0.785, 6.124], [-1.008, -0.832, 3.902], [-2.232, -0.234, 1.528], [-1.087, -0.219, -0.749], [-2.442, 0.389, -3.063], [-1.441, 0.305, -5.387], [1.598, -0.557, -0.928], [2.518, -2.868, -1.339], [3.46, 1.452, -0.724], [5.974, 0.717, -1.044], [-4.206, -0.294, 6.228], [-1.27, -1.243, 7.867], [0.973, -1.355, 3.856], [-4.231, 0.217, 1.605], [-4.401, 0.931, -2.824], [0.496, -0.265, -5.712], [-2.561, 0.78, -7.024], [2.912, 2.866, -2.131], [3.156, 2.304, 1.139], [5.931, -1.095, -1.282]],
 "forces": [[-0.0001, 0.0001, -0.0008], [0.0008, 0.0013, 0.0004], [-0.0029, -0.0007, 0.0031], [-0.0217, 0.0163, 0.0032], [-0.0021, 0.0004, -0.0028], [0.0006, 0.0, 0.0007], [0.0641, -0.1401, -0.0251], [-0.0396, 0.0959, 0.0171], [0.0061, 0.0242, 0.0032], [-0.0061, -0.002, 0.0002], [-0.0001, 0.0, 0.0001], [0.0, -0.0001, -0.0001], [-0.0003, -0.0002, -0.0002], [-0.0003, -0.0019, -0.0004], [-0.0002, -0.0005, 0.0002], [-0.0002, -0.0002, 0.0003], [-0.0004, 0.0001, 0.0], [0.0023, 0.0045, 0.0004], [0.0022, 0.0039, 0.0005], [-0.002, -0.001, -0.0001]]}

Bond to hydrogen, length, relaxed length, force on H away from its neighbour:
C1–H11 2.045 2.045 0.0001
C1–H12 2.039 2.039 -0.0001
C2–H13 2.049 2.049 -0.0002
C3–H14 2.051 2.051 -0.0001
C5–H15 2.047 2.047 0.0001
C6–H16 2.045 2.045 -0.0002
C6–H17 2.040 2.040 0.0002
C9–H18 2.069 2.069 0.0022
C9–H19 2.071 2.071 0.0017
O10–H20 1.828 1.828 0.0011

**CC(C)[C@H](O)C(=O)CC(F)(F)F**

Energy above the relaxed shape: 0.0321 hartree

{"atoms": ["C", "C", "C", "C", "O", "C", "O", "C", "C", "F", "F", "F", "H", "H", "H", "H", "H", "H", "H", "H", "H", "H", "H"],
 "positions": [[2.601, 2.771, 1.244], [0.046, 1.489, 1.58], [-1.006, 1.946, 4.22], [0.231, -1.373, 1.108], [1.822, -2.526, 2.887], [1.189, -1.94, -1.533], [3.126, -3.127, -1.819], [-0.228, -0.962, -3.83], [-3.071, -1.711, -4.245], [-3.935, -1.194, -6.224], [-3.189, -4.276, -3.666], [-4.397, -0.669, -2.22], [3.35, 2.546, -0.665], [2.446, 4.788, 1.625], [3.97, 1.973, 2.558], [-1.295, 2.255, 0.208], [-2.865, 1.087, 4.438], [0.249, 1.136, 5.634], [-1.182, 3.965, 4.582], [-1.671, -2.177, 1.267], [3.143, -3.346, 1.932], [0.735, -1.674, -5.499], [-0.193, 1.096, -3.858]],
 "forces": [[0.0, 0.0, 0.0003], [0.0003, -0.0001, 0.0001], [-0.0001, 0.0005, 0.0], [-0.0009, 0.0003, -0.001], [0.0003, 0.0003, 0.0006], [-0.0095, -0.0033, 0.0006], [-0.0001, 0.001, -0.0012], [-0.0199, 0.0014, -0.0218], [0.1038, -0.0523, 0.2121], [-0.0705, 0.0338, -0.1415], [-0.0079, 0.0141, -0.0216], [-0.0041, 0.002, -0.0257], [-0.0001, 0.0, 0.0], [0.0, 0.0001, 0.0], [0.0, 0.0, -0.0001], [0.0, -0.0004, 0.0001], [0.0001, 0.0, -0.0001], [0.0, 0.0, 0.0], [0.0, -0.0001, 0.0], [0.0006, 0.0002, -0.0007], [0.0003, -0.0002, -0.0001], [0.005, 0.0015, -0.0001], [0.0027, 0.0014, 0.0001]]}

Bond to hydrogen, length, relaxed length, force on H away from its neighbour:
C1–H13 2.063 2.063 0.0000
C1–H14 2.059 2.059 0.0001
C1–H15 2.059 2.059 -0.0001
C2–H16 2.066 2.066 -0.0002
C3–H17 2.059 2.059 -0.0001
C3–H18 2.057 2.057 0.0000
C3–H19 2.059 2.059 -0.0001
C4–H20 2.071 2.071 -0.0007
O5–H21 1.825 1.825 0.0004
C8–H22 2.054 2.054 0.0019
C8–H23 2.058 2.058 0.0014